Computed heats of reaction (isolated molecules, 298.15 K, from a machine-learned potential, ±3 kJ/mol)

reaction	type	ΔH (kJ/mol)	Gibbs energy of reaction (kJ/mol)
CC(O[N+](=O)[O-])OC(F)(F)F + C = CC + O=[N+]([O-])OCOC(F)(F)F	exchange of groups with methane	32.8	28.0
CC(O[N+](=O)[O-])OC(F)(F)F + O = CC(O)OC(F)(F)F + O[N+](=O)[O-]	hydrolysis of the nitrate	-3.6	-9.9
CC(O[N+](=O)[O-])OC(F)(F)F + ClCl = CC(Cl)(O[N+](=O)[O-])OC(F)(F)F + Cl	chlorination of a saturated carbon	-88.9	-84.1
CC(O[N+](=O)[O-])OC(F)(F)F + ClCl = O=[N+]([O-])OC(CCl)OC(F)(F)F + Cl	chlorination of a saturated carbon	-101.8	-99.7